Enthalpies of homolysis, calculated (isolated molecules, 298.15 K, machine-learned potential, ±0.5 kcal/mol):

**CC(N)[N+](=O)[O-]**

| bond | radicals formed | enthalpy of homolysis (kcal/mol) |
| --- | --- | --- |
| C-N | C[CH]N + O=[N+][O-] | 60.3 |
| C-C | [CH3] (methyl radical) + N[CH][N+](=O)[O-] | 77.5 |
| C-H | C[C](N)[N+](=O)[O-] + [H] (hydrogen atom) | 82.9 |
| C-N | C[CH][N+](=O)[O-] + [NH2] (amino radical) | 87.8 |
| C-H | [CH2]C(N)[N+](=O)[O-] + [H] (hydrogen atom) | 103.2 |
| N-H | CC([NH])[N+](=O)[O-] + [H] (hydrogen atom) | 103.8 |

**CC(N)[SiH3]**

| bond | radicals formed | enthalpy of homolysis (kcal/mol) |
| --- | --- | --- |
| C-Si | C[CH]N + [SiH3] | 74.3 |
| C-C | [CH3] (methyl radical) + N[CH][SiH3] | 75.6 |
| C-N | C[CH][SiH3] + [NH2] (amino radical) | 79.9 |
| C-H | C[C](N)[SiH3] + [H] (hydrogen atom) | 84.8 |
| Si-H | CC(N)[SiH2] + [H] (hydrogen atom) | 91.6 |
| N-H | CC([NH])[SiH3] + [H] (hydrogen atom) | 96.1 |
| C-H | [CH2]C(N)[SiH3] + [H] (hydrogen atom) | 98.8 |

**CC(N)[Si](C)(C)C**

| bond | radicals formed | enthalpy of homolysis (kcal/mol) |
| --- | --- | --- |
| C-C | [CH3] (methyl radical) + C[Si](C)(C)[CH]N | 76.2 |
| C-Si | C[CH]N + C[Si](C)C | 78.8 |
| C-N | C[CH][Si](C)(C)C + [NH2] (amino radical) | 80.2 |
| C-H | C[C](N)[Si](C)(C)C + [H] (hydrogen atom) | 85.4 |
| C-Si | CC(N)[Si](C)C + [CH3] (methyl radical) | 92.5 |
| N-H | CC([NH])[Si](C)(C)C + [H] (hydrogen atom) | 95.1 |
| C-H | [CH2]C(N)[Si](C)(C)C + [H] (hydrogen atom) | 98.4 |
| C-H | [CH2][Si](C)(C)C(C)N + [H] (hydrogen atom) | 100.8 |

**CC(N)c1ccc(C#N)cc1**

| bond | radicals formed | enthalpy of homolysis (kcal/mol) |
| --- | --- | --- |
| C-C | [CH3] (methyl radical) + N#Cc1ccc([CH]N)cc1 | 69.7 |
| C-N | C[CH]c1ccc(C#N)cc1 + [NH2] (amino radical) | 73.7 |
| C-H | C[C](N)c1ccc(C#N)cc1 + [H] (hydrogen atom) | 78.7 |
| C-C | C[CH]N + N#Cc1cc[c]cc1 | 96.8 |
| N-H | CC([NH])c1ccc(C#N)cc1 + [H] (hydrogen atom) | 101.4 |
| C-H | [CH2]C(N)c1ccc(C#N)cc1 + [H] (hydrogen atom) | 102.4 |
| C-H | CC(N)c1[c]cc(C#N)cc1 + [H] (hydrogen atom) | 113.1 |
| C-H | CC(N)c1c[c]c(C#N)cc1 + [H] (hydrogen atom) | 114.3 |
| C-C | CC(N)c1cc[c]cc1 + [C]#N | 134.5 |

**CC(N)c1ccc(Cl)cc1**

| bond | radicals formed | enthalpy of homolysis (kcal/mol) |
| --- | --- | --- |
| C-C | [CH3] (methyl radical) + N[CH]c1ccc(Cl)cc1 | 71.5 |
| C-N | C[CH]c1ccc(Cl)cc1 + [NH2] (amino radical) | 74.3 |
| C-H | C[C](N)c1ccc(Cl)cc1 + [H] (hydrogen atom) | 80.6 |
| C-C | C[CH]N + Clc1cc[c]cc1 | 96.6 |
| C-Cl | CC(N)c1cc[c]cc1 + [Cl] (chlorine atom) | 97.3 |
| N-H | CC([NH])c1ccc(Cl)cc1 + [H] (hydrogen atom) | 101.3 |
| C-H | [CH2]C(N)c1ccc(Cl)cc1 + [H] (hydrogen atom) | 102.3 |
| C-H | CC(N)c1[c]cc(Cl)cc1 + [H] (hydrogen atom) | 112.7 |
| C-H | CC(N)c1c[c]c(Cl)cc1 + [H] (hydrogen atom) | 114.1 |

**CC(N)c1ccc(N)cc1**

| bond | radicals formed | enthalpy of homolysis (kcal/mol) |
| --- | --- | --- |
| C-C | [CH3] (methyl radical) + N[CH]c1ccc(N)cc1 | 72.2 |
| C-N | C[CH]c1ccc(N)cc1 + [NH2] (amino radical) | 73.8 |
| C-H | C[C](N)c1ccc(N)cc1 + [H] (hydrogen atom) | 81.6 |
| N-H | CC(N)c1ccc([NH])cc1 + [H] (hydrogen atom) | 90.0 |
| C-C | C[CH]N + Nc1cc[c]cc1 | 96.3 |
| N-H | CC([NH])c1ccc(N)cc1 + [H] (hydrogen atom) | 100.6 |
| C-H | [CH2]C(N)c1ccc(N)cc1 + [H] (hydrogen atom) | 102.1 |
| C-N | CC(N)c1cc[c]cc1 + [NH2] (amino radical) | 103.8 |
| C-H | CC(N)c1[c]cc(N)cc1 + [H] (hydrogen atom) | 112.3 |
| C-H | CC(N)c1c[c]c(N)cc1 + [H] (hydrogen atom) | 113.0 |

**CC(N)c1ccc([N+](=O)[O-])cc1**

| bond | radicals formed | enthalpy of homolysis (kcal/mol) |
| --- | --- | --- |
| C-C | [CH3] (methyl radical) + N[CH]c1ccc([N+](=O)[O-])cc1 | 69.2 |
| C-N | C[CH]c1ccc([N+](=O)[O-])cc1 + [NH2] (amino radical) | 73.7 |
| C-N | CC(N)c1cc[c]cc1 + O=[N+][O-] | 74.4 |
| C-H | C[C](N)c1ccc([N+](=O)[O-])cc1 + [H] (hydrogen atom) | 78.0 |
| C-C | C[CH]N + O=[N+]([O-])c1cc[c]cc1 | 97.1 |
| N-H | CC([NH])c1ccc([N+](=O)[O-])cc1 + [H] (hydrogen atom) | 101.4 |
| C-H | [CH2]C(N)c1ccc([N+](=O)[O-])cc1 + [H] (hydrogen atom) | 102.4 |
| C-H | CC(N)c1[c]cc([N+](=O)[O-])cc1 + [H] (hydrogen atom) | 113.2 |
| C-H | CC(N)c1c[c]c([N+](=O)[O-])cc1 + [H] (hydrogen atom) | 115.4 |

**CC(N)c1cccs1**

| bond | radicals formed | enthalpy of homolysis (kcal/mol) |
| --- | --- | --- |
| C-C | [CH3] (methyl radical) + N[CH]c1cccs1 | 70.0 |
| C-N | C[CH]c1cccs1 + [NH2] (amino radical) | 71.4 |
| C-H | C[C](N)c1cccs1 + [H] (hydrogen atom) | 78.1 |
| C-C | C[CH]N + [c]1cccs1 | 101.0 |
| N-H | CC([NH])c1cccs1 + [H] (hydrogen atom) | 101.3 |
| C-H | [CH2]C(N)c1cccs1 + [H] (hydrogen atom) | 102.4 |
| C-H | CC(N)c1c[c]cs1 + [H] (hydrogen atom) | 115.1 |
| C-H | CC(N)c1[c]ccs1 + [H] (hydrogen atom) | 115.2 |
| C-H | CC(N)c1cc[c]s1 + [H] (hydrogen atom) | 117.3 |